Isomers of C11H7N7O, computed (isolated molecules, 298.15 K, machine-learned potential, ±0.8 kcal/mol):

| isomer | ΔH relative to the lowest isomer listed (kcal/mol) |
| --- | --- |
| O=C(Nc1nccnn1)c1nnc2ccccc2n1 | 0.0 |
| N#Cc1nnc(Oc2ccc3n[nH]nc3c2)cc1N | 6.8 |